**Calculated heats of reaction (isolated molecules, 298.15 K, ±3 kJ/mol)**

reaction,type,ΔH (kJ/mol),ΔG (kJ/mol)
NC(=O)NCc1ccccc1 + ClCl (chlorine) -> NC(=O)NCc1ccc(Cl)cc1 + Cl (hydrogen chloride),chlorination of the aromatic ring,-124,-121
NC(=O)NCc1ccccc1 + C (methane) -> CNC(N)=O + Cc1ccccc1 (toluene),exchange of groups with methane,18,4
NC(=O)NCc1ccccc1 + O (water) -> N (ammonia) + O=C(O)NCc1ccccc1,hydrolysis of the C(=O)-N bond,-4,-4
NC(=O)NCc1ccccc1 + ClCl (chlorine) -> NC(=O)NCc1ccccc1Cl + Cl (hydrogen chloride),chlorination of the aromatic ring,-129,-125
NC(=O)NCc1ccccc1 + ClCl (chlorine) -> NC(=O)NC(Cl)c1ccccc1 + Cl (hydrogen chloride),chlorination of a saturated carbon,-128,-126
NC(=O)NCc1ccccc1 + O[N+](=O)[O-] (nitric acid) -> NC(=O)NCc1cccc([N+](=O)[O-])c1 + O (water),nitration of the aromatic ring with nitric acid,-130,-123
NC(=O)NCc1ccccc1 + O[N+](=O)[O-] (nitric acid) -> NC(=O)NCc1ccc([N+](=O)[O-])cc1 + O (water),nitration of the aromatic ring with nitric acid,-129,-122
NC(=O)NCc1ccccc1 + O (water) -> NC(=O)O + NCc1ccccc1 (aminomethylbenzene),hydrolysis of the C(=O)-N bond,18,9
CSCC(=O)Cl + OO (hydrogen peroxide) -> CS(=O)CC(=O)Cl + O (water),oxidation of the sulfur atom with hydrogen peroxide,-207,-201
CSCC(=O)Cl + C (methane) -> CCSC + O=CCl,exchange of groups with methane,39,31
CSCC(=O)Cl + ClCl (chlorine) -> CSC(Cl)C(=O)Cl + Cl (hydrogen chloride),chlorination of a saturated carbon,-104,-101
CSCC(=O)Cl + ClCl (chlorine) -> O=C(Cl)CSCCl + Cl (hydrogen chloride),chlorination of a saturated carbon,-113,-109
CSCC(=O)Cl + C (methane) -> CC(=O)Cl (acetyl chloride) + CSC (dimethyl sulfide),exchange of groups with methane,5,-2
CSCC(=O)Cl + O (water) -> CSCC(=O)O + Cl (hydrogen chloride),hydrolysis of the acyl chloride,-39,-36